# Interaction energies (calculated, gas phase, molecules kept rigid in the shapes that they have in contact, zero with the same shapes far apart, machine-learned potential, ±0.004 eV)

## CC(=O)C=S and CC#N (acetonitrile), C···C

distance (Å): interaction energy (eV)
2.84: -0.111
3.04: -0.216
3.24: -0.239
3.44: -0.226
3.64: -0.200
3.94: -0.157
4.24: -0.120
4.74: -0.078
5.24: -0.051
6.24: -0.025
7.24: -0.014
9.24: -0.006

## N=C(N)CCCl and CC(C)=O (acetone), Cl···C

3.16: -0.286
3.36: -0.360
3.56: -0.379
3.76: -0.367
3.96: -0.337
4.26: -0.281
4.56: -0.225
5.06: -0.148
5.56: -0.096
6.56: -0.042
7.56: -0.020
9.56: -0.007

## NCOC=O and c1ccncc1 (pyridine), H···N

1.73: -0.113
1.93: -0.243
2.13: -0.272
2.33: -0.255
2.53: -0.223
2.83: -0.171
3.13: -0.127
3.63: -0.077
4.13: -0.048
5.13: -0.022
6.13: -0.011
8.13: -0.005